## Computed enthalpies of homolysis of OCCCCCCBr (isolated molecules, 298.15 K, machine-learned potential, ±0.5 kcal/mol)

bond: radicals formed, enthalpy of homolysis (kcal/mol)
O-H: [O]CCCCCCBr + [H], 105.7
C-H: OC[CH]CCCCBr + [H], 99.2
C-H: OCCCCC[CH]Br + [H], 98.6
C-H: OCCC[CH]CCBr + [H], 97.8
C-H: OCC[CH]CCCBr + [H], 97.5
C-H: OCCCC[CH]CBr + [H], 95.9
C-H: O[CH]CCCCCBr + [H], 95.0
C-O: [OH] + [CH2]CCCCCBr, 94.4
C-C: [CH2]CCCCO + [CH2]Br, 90.2
C-C: [CH2]CCO + [CH2]CCBr, 89.6
C-C: [CH2]CO + [CH2]CCCBr, 89.3
C-C: [CH2]CCCO + [CH2]CBr, 87.6
C-C: [CH2]O + [CH2]CCCCBr, 86.6
C-Br: [CH2]CCCCCO + [Br], 71.7